Conformers, computed (gas phase, atoms numbered as in the SMILES, hydrogens last, ±0.1 kcal/mol):

C=CC[C@@H]1CC[C@H]1c1ccncc1:

conformer,shape,energy above the lowest (kcal/mol)
1,C1-C2-C3-C4 -117°; C2-C3-C4-C5 171°; C6-C7-C8-C9 50°,0.00
2,C1-C2-C3-C4 116°; C2-C3-C4-C5 -68°; C6-C7-C8-C9 50°,0.20
3,C1-C2-C3-C4 120°; C2-C3-C4-C5 172°; C6-C7-C8-C9 58°,0.31
4,C1-C2-C3-C4 -117°; C2-C3-C4-C5 -67°; C6-C7-C8-C9 52°,0.40
5,C1-C2-C3-C4 118°; C2-C3-C4-C5 172°; C6-C7-C8-C9 108°,0.70

CN[C@@H]1C[C@@](C)(OCCC(F)F)[C@@H](NC)[C@H](C(F)(F)F)O1:

conformer,shape,energy above the lowest (kcal/mol)
1,C1-N2-C3-C4 -178°; C4-C5-O7-C8 -71°; C5-O7-C8-C9 178°; O7-C8-C9-C10 -178°; C8-C9-C10-F11 -57°; N2 on C3 equatorial; C6 on C5 equatorial; O7 on C5 axial; N14 on C13 equatorial; C17 on C16 equatorial,0.00
2,C1-N2-C3-C4 -178°; C4-C5-O7-C8 -175°; C5-O7-C8-C9 159°; O7-C8-C9-C10 178°; C8-C9-C10-F11 179°; N2 on C3 equatorial; C6 on C5 equatorial; O7 on C5 axial; N14 on C13 equatorial; C17 on C16 equatorial,1.46
3,C1-N2-C3-C4 -177°; C4-C5-O7-C8 -65°; C5-O7-C8-C9 165°; O7-C8-C9-C10 55°; C8-C9-C10-F11 159°; hydrogen bond N14-H···O7 2.08 Å,2.98
4,C1-N2-C3-C4 -167°; C4-C5-O7-C8 -75°; C5-O7-C8-C9 174°; O7-C8-C9-C10 -68°; C8-C9-C10-F11 -168°; N2 on C3 equatorial; C6 on C5 equatorial; O7 on C5 axial; N14 on C13 equatorial; C17 on C16 equatorial,3.66
5,C1-N2-C3-C4 70°; C4-C5-O7-C8 -55°; C5-O7-C8-C9 -176°; O7-C8-C9-C10 -173°; C8-C9-C10-F11 -61°; hydrogen bond N14-H···O7 2.10 Å,3.90

CN[C@@H]1C[C@](C)(OCCC(F)F)[C@@H](NC)[C@H](C(F)(F)F)O1:

conformer,shape,energy above the lowest (kcal/mol)
1,C1-N2-C3-C4 -179°; C4-C5-O7-C8 -74°; C5-O7-C8-C9 159°; O7-C8-C9-C10 -62°; C8-C9-C10-F11 -177°; N2 on C3 equatorial; C6 on C5 axial; O7 on C5 equatorial; N14 on C13 equatorial; C17 on C16 equatorial,0.00
2,C1-N2-C3-C4 -179°; C4-C5-O7-C8 65°; C5-O7-C8-C9 113°; O7-C8-C9-C10 180°; C8-C9-C10-F11 -58°; N2 on C3 equatorial; C6 on C5 axial; O7 on C5 equatorial; N14 on C13 equatorial; C17 on C16 equatorial,1.71
3,C1-N2-C3-C4 60°; C4-C5-O7-C8 71°; C5-O7-C8-C9 -174°; O7-C8-C9-C10 -179°; C8-C9-C10-F11 -59°; N2 on C3 equatorial; C6 on C5 axial; O7 on C5 equatorial; N14 on C13 equatorial; C17 on C16 equatorial,1.72
4,C1-N2-C3-C4 62°; C4-C5-O7-C8 63°; C5-O7-C8-C9 117°; O7-C8-C9-C10 179°; C8-C9-C10-F11 59°; N2 on C3 equatorial; C6 on C5 axial; O7 on C5 equatorial; N14 on C13 equatorial; C17 on C16 equatorial,2.82
5,C1-N2-C3-C4 -70°; C4-C5-O7-C8 -70°; C5-O7-C8-C9 158°; O7-C8-C9-C10 -63°; C8-C9-C10-F11 -177°; N2 on C3 equatorial; C6 on C5 axial; O7 on C5 equatorial; N14 on C13 equatorial; C17 on C16 equatorial,3.39

CN[C@@H]1[C@@H](C(F)(F)F)O[C@H](NC)C[C@@]1(C)OCCC(F)F:

conformer,shape,energy above the lowest (kcal/mol)
1,C1-N2-C3-C4 -113°; C3-C4-C5-F6 177°; O9-C10-N11-C12 63°; C13-C14-O16-C17 -64°; C14-O16-C17-C18 172°,0.00
2,C1-N2-C3-C4 -116°; C3-C4-C5-F6 -60°; O9-C10-N11-C12 -52°; C13-C14-O16-C17 -61°; C14-O16-C17-C18 169°,0.05
3,C1-N2-C3-C4 46°; C3-C4-C5-F6 -68°; O9-C10-N11-C12 72°; C13-C14-O16-C17 53°; C14-O16-C17-C18 147°; N2 on C3 equatorial; C5 on C4 equatorial; N11 on C10 axial; C15 on C14 axial; O16 on C14 equatorial,0.74
4,C1-N2-C3-C4 -169°; C3-C4-C5-F6 44°; O9-C10-N11-C12 68°; C13-C14-O16-C17 -69°; C14-O16-C17-C18 170°; N2 on C3 equatorial; C5 on C4 equatorial; N11 on C10 axial; C15 on C14 axial; O16 on C14 equatorial,1.70
5,C1-N2-C3-C4 -165°; C3-C4-C5-F6 50°; O9-C10-N11-C12 70°; C13-C14-O16-C17 -95°; C14-O16-C17-C18 78°; N2 on C3 equatorial; C5 on C4 equatorial; N11 on C10 axial; C15 on C14 axial; O16 on C14 equatorial,2.52

O=[N+]([O-])C(O)(O)COC(F)(F)F:

conformer,shape,energy above the lowest (kcal/mol)
1,O1-N2-C4-O5 0°; N2-C4-O5-H13 7°; N2-C4-O6-H14 91°; N2-C4-C7-O8 -56°; C4-C7-O8-C9 174°; hydrogen bond O5-H···O1 1.89 Å,0.00
2,O1-N2-C4-O5 1°; N2-C4-O5-H13 5°; N2-C4-O6-H14 91°; N2-C4-C7-O8 -54°; C4-C7-O8-C9 179°; hydrogen bond O5-H···O1 1.88 Å,0.01
3,O1-N2-C4-O5 29°; N2-C4-O5-H13 -38°; N2-C4-O6-H14 -85°; N2-C4-C7-O8 85°; C4-C7-O8-C9 -175°; hydrogen bond O5-H···O1 2.05 Å; hydrogen bond O6-H···O8 2.08 Å,1.03
4,O1-N2-C4-O5 -141°; N2-C4-O5-H13 -57°; N2-C4-O6-H14 -167°; N2-C4-C7-O8 168°; C4-C7-O8-C9 174°,1.68

CC(=O)C/C=N/OC(=O)Cc1cccs1:

conformer,shape,energy above the lowest (kcal/mol)
1,C1-C2-C4-C5 170°; C2-C4-C5-N6 -126°; C5-N6-O7-C8 179°; N6-O7-C8-O9 3°; O7-C8-C10-C11 80°,0.00
2,C1-C2-C4-C5 169°; C2-C4-C5-N6 -125°; C5-N6-O7-C8 -166°; N6-O7-C8-O9 -176°; O7-C8-C10-C11 73°,0.18
3,C1-C2-C4-C5 -173°; C2-C4-C5-N6 130°; C5-N6-O7-C8 -175°; N6-O7-C8-O9 -2°; O7-C8-C10-C11 -78°,0.20
4,C1-C2-C4-C5 -177°; C2-C4-C5-N6 124°; C5-N6-O7-C8 -174°; N6-O7-C8-O9 -180°; O7-C8-C10-C11 74°,0.26
5,C1-C2-C4-C5 -171°; C2-C4-C5-N6 129°; C5-N6-O7-C8 -175°; N6-O7-C8-O9 4°; O7-C8-C10-C11 -171°,0.52